## Calculated geometry (isolated molecules, Å, at the energy minimum)

27
C9H17N
H 1.755 -2.371 0.743
H -1.985 -0.366 0.613
C 1.177 2.551 -0.249
H 1.144 -3.297 -1.445
C 0.653 -2.355 -1.207
H -2.003 2.015 1.008
N 1.291 -0.369 0.304
H 0.399 1.789 1.594
H 2.166 2.118 -0.103
H 0.946 2.534 -1.317
H -1.172 3.535 0.686
C 1.011 -1.794 0.198
C -0.825 -2.498 -0.773
H 1.225 3.594 0.063
H -0.678 -2.624 1.455
H -1.193 -3.521 -0.770
C -0.945 -0.520 0.900
H -0.282 0.331 -0.965
H -1.576 2.455 -0.646
C -1.240 2.488 0.393
H -1.529 -1.879 -1.330
C 0.027 0.344 0.095
H 2.002 -0.082 -0.355
C -0.476 -1.944 0.631
H -0.835 -0.275 1.959
C 0.111 1.798 0.539
H 0.832 -1.653 -2.021
SMILES: CC(C)[C@@H]1C[C@H]2CC[C@H]2N1